Calculated conformers (gas phase, atoms numbered as in the SMILES, hydrogens last, from a machine-learned potential, ±0.4 kJ/mol)

CC(C)(C)[C@H](N)[C@@H](O)c1nc(N)no1:

{"conformer": "1", "shape": "C1-C2-C5-N6 -174°; C2-C5-N6-H25 166°; C2-C5-C7-O8 81°; C5-C7-O8-H28 28°; C5-C7-C9-N10 -48°; hydrogen bond O8-H···N6 2.01 Å", "energy_above_the_lowest_kj_per_mol": 0.00}
{"conformer": "2", "shape": "C1-C2-C5-N6 -180°; C2-C5-N6-H25 163°; C2-C5-C7-O8 79°; C5-C7-O8-H28 31°; C5-C7-C9-N10 -35°; hydrogen bond O8-H···N6 2.03 Å", "energy_above_the_lowest_kj_per_mol": 0.95}
{"conformer": "3", "shape": "C1-C2-C5-N6 -61°; C2-C5-N6-H25 56°; C2-C5-C7-O8 72°; C5-C7-O8-H28 128°; C5-C7-C9-N10 -127°; hydrogen bond O8-H···N10 2.11 Å", "energy_above_the_lowest_kj_per_mol": 2.77}
{"conformer": "4", "shape": "C1-C2-C5-N6 50°; C2-C5-N6-H25 -82°; C2-C5-C7-O8 66°; C5-C7-O8-H28 135°; C5-C7-C9-N10 -128°; hydrogen bond O8-H···N10 2.14 Å", "energy_above_the_lowest_kj_per_mol": 2.80}
{"conformer": "5", "shape": "C1-C2-C5-N6 60°; C2-C5-N6-H25 -39°; C2-C5-C7-O8 165°; C5-C7-O8-H28 -25°; C5-C7-C9-N10 -47°; hydrogen bond O8-H···N6 1.92 Å", "energy_above_the_lowest_kj_per_mol": 6.03}

CC(C)(C)[C@H](N)[C@]12CC[C@H]1[C@@H](/C(=N/O)C(N)=O)CC2:

{"conformer": "1", "shape": "C1-C2-C5-N6 -66°; C2-C5-N6-H30 174°; C2-C5-C7-C8 -76°; C10-C11-C12-N13 -7°; C12-N13-O14-H38 179°; hydrogen bond N16-H···O14 2.02 Å", "energy_above_the_lowest_kj_per_mol": 0.00}
{"conformer": "2", "shape": "C1-C2-C5-N6 177°; C2-C5-N6-H30 -59°; C2-C5-C7-C8 -75°; C10-C11-C12-N13 -6°; C12-N13-O14-H38 180°; hydrogen bond N16-H···O14 2.00 Å", "energy_above_the_lowest_kj_per_mol": 2.20}
{"conformer": "3", "shape": "C1-C2-C5-N6 176°; C2-C5-N6-H30 167°; C2-C5-C7-C8 -76°; C10-C11-C12-N13 -114°; C12-N13-O14-H38 176°; hydrogen bond N16-H···O14 2.26 Å", "energy_above_the_lowest_kj_per_mol": 5.35}
{"conformer": "4", "shape": "C1-C2-C5-N6 58°; C2-C5-N6-H30 -56°; C2-C5-C7-C8 -74°; C10-C11-C12-N13 -116°; C12-N13-O14-H38 177°", "energy_above_the_lowest_kj_per_mol": 7.04}
{"conformer": "5", "shape": "C1-C2-C5-N6 177°; C2-C5-N6-H30 -56°; C2-C5-C7-C8 -74°; C10-C11-C12-N13 -75°; C12-N13-O14-H38 -177°; hydrogen bond N16-H···O14 2.19 Å", "energy_above_the_lowest_kj_per_mol": 12.09}

CC(C)(C)[C@H](N)[C@]12CC[C@@H](/C(=N/O)C(N)=O)[C@@H]1CC2:

{"conformer": "1", "shape": "C1-C2-C5-N6 58°; C2-C5-N6-H30 60°; C2-C5-C7-C8 -87°; C9-C10-C11-N12 9°; C11-N12-O13-H37 0°; hydrogen bond O13-H···O16 1.66 Å", "energy_above_the_lowest_kj_per_mol": 0.00}
{"conformer": "2", "shape": "C1-C2-C5-N6 55°; C2-C5-N6-H30 175°; C2-C5-C7-C8 -86°; C9-C10-C11-N12 8°; C11-N12-O13-H37 180°; hydrogen bond N15-H···O13 1.91 Å", "energy_above_the_lowest_kj_per_mol": 9.16}
{"conformer": "3", "shape": "C1-C2-C5-N6 -76°; C2-C5-N6-H30 -66°; C2-C5-C7-C8 -87°; C9-C10-C11-N12 6°; C11-N12-O13-H37 179°; hydrogen bond N15-H···O13 1.92 Å", "energy_above_the_lowest_kj_per_mol": 11.27}
{"conformer": "4", "shape": "C1-C2-C5-N6 -66°; C2-C5-N6-H30 55°; C2-C5-C7-C8 -87°; C9-C10-C11-N12 110°; C11-N12-O13-H37 0°; hydrogen bond O13-H···O16 1.66 Å", "energy_above_the_lowest_kj_per_mol": 16.77}
{"conformer": "5", "shape": "C1-C2-C5-N6 175°; C2-C5-N6-H30 62°; C2-C5-C7-C8 -87°; C9-C10-C11-N12 2°; C11-N12-O13-H37 177°; hydrogen bond N15-H···O13 2.08 Å", "energy_above_the_lowest_kj_per_mol": 22.05}

CC(C)(C)[C@H](N)[C@]12CC[C@@H](/C(=N\O)C(N)=O)[C@H]1CC2:

{"conformer": "1", "shape": "C1-C2-C5-N6 73°; C2-C5-N6-H30 67°; C2-C5-C7-C8 -58°; C9-C10-C11-N12 -158°; C11-N12-O13-H37 179°", "energy_above_the_lowest_kj_per_mol": 0.00}
{"conformer": "2", "shape": "C1-C2-C5-N6 75°; C2-C5-N6-H30 64°; C2-C5-C7-C8 -57°; C9-C10-C11-N12 -157°; C11-N12-O13-H37 -180°", "energy_above_the_lowest_kj_per_mol": 1.85}
{"conformer": "3", "shape": "C1-C2-C5-N6 -165°; C2-C5-N6-H30 -177°; C2-C5-C7-C8 -58°; C9-C10-C11-N12 -167°; C11-N12-O13-H37 176°", "energy_above_the_lowest_kj_per_mol": 2.32}
{"conformer": "4", "shape": "C1-C2-C5-N6 74°; C2-C5-N6-H30 -51°; C2-C5-C7-C8 -56°; C9-C10-C11-N12 25°; C11-N12-O13-H37 -178°", "energy_above_the_lowest_kj_per_mol": 4.76}
{"conformer": "5", "shape": "C1-C2-C5-N6 71°; C2-C5-N6-H30 66°; C2-C5-C7-C8 -59°; C9-C10-C11-N12 -27°; C11-N12-O13-H37 -178°", "energy_above_the_lowest_kj_per_mol": 6.28}

CC(C)(C)[C@H](N)[C@H]1CO1:

{"conformer": "1", "shape": "C1-C2-C5-N6 -175°; C2-C5-N6-H20 -172°; C2-C5-C7-C8 94°", "energy_above_the_lowest_kj_per_mol": 0.00}
{"conformer": "2", "shape": "C1-C2-C5-N6 -60°; C2-C5-N6-H20 -179°; C2-C5-C7-C8 -150°", "energy_above_the_lowest_kj_per_mol": 4.65}
{"conformer": "3", "shape": "C1-C2-C5-N6 -60°; C2-C5-N6-H20 -61°; C2-C5-C7-C8 97°", "energy_above_the_lowest_kj_per_mol": 4.69}
{"conformer": "4", "shape": "C1-C2-C5-N6 59°; C2-C5-N6-H20 58°; C2-C5-C7-C8 -151°", "energy_above_the_lowest_kj_per_mol": 8.81}
{"conformer": "5", "shape": "C1-C2-C5-N6 -170°; C2-C5-N6-H20 73°; C2-C5-C7-C8 120°", "energy_above_the_lowest_kj_per_mol": 15.50}

CC(C)(C)[C@H](N)CSc1cnc2cncnc2n1:

{"conformer": "1", "shape": "C1-C2-C5-N6 -56°; C2-C5-N6-H29 67°; C2-C5-C7-S8 -172°; C5-C7-S8-C9 78°; C7-S8-C9-C10 -178°", "energy_above_the_lowest_kj_per_mol": 0.00}
{"conformer": "2", "shape": "C1-C2-C5-N6 55°; C2-C5-N6-H29 163°; C2-C5-C7-S8 180°; C5-C7-S8-C9 -96°; C7-S8-C9-C10 -176°", "energy_above_the_lowest_kj_per_mol": 2.55}
{"conformer": "3", "shape": "C1-C2-C5-N6 57°; C2-C5-N6-H29 173°; C2-C5-C7-S8 -102°; C5-C7-S8-C9 -72°; C7-S8-C9-C10 -180°", "energy_above_the_lowest_kj_per_mol": 3.88}
{"conformer": "4", "shape": "C1-C2-C5-N6 -173°; C2-C5-N6-H29 -51°; C2-C5-C7-S8 -165°; C5-C7-S8-C9 81°; C7-S8-C9-C10 179°", "energy_above_the_lowest_kj_per_mol": 4.25}
{"conformer": "5", "shape": "C1-C2-C5-N6 -175°; C2-C5-N6-H29 -60°; C2-C5-C7-S8 -175°; C5-C7-S8-C9 159°; C7-S8-C9-C10 -178°", "energy_above_the_lowest_kj_per_mol": 7.53}